# Calculated electron affinities of radicals (gas phase, 298.15 K, ±2 kJ/mol)

radical,anion,electron affinity (kJ/mol)
[O]NCc1nnon1,[O-]NCc1nnon1,112.1
O[N]Cc1nnon1,O[N-]Cc1nnon1,115.2
[CH2]C(=O)OCCC(C)C,[CH2-]C(=O)OCCC(C)C,172.5
[CH2]C(=O)CCCCCS(C)(=O)=O,[CH2-]C(=O)CCCCCS(C)(=O)=O,232.8
CC(=O)[CH]CCCCS(C)(=O)=O,CC(=O)[CH-]CCCCS(C)(=O)=O,241.6
CC(=O)CCCC[CH]S(C)(=O)=O,CC(=O)CCCC[CH-]S(C)(=O)=O,210.2
[CH2]S(=O)(=O)CCCCCC(C)=O,[CH2-]S(=O)(=O)CCCCCC(C)=O,211.9
CC(C)C([N]C(=O)c1ccccc1)[N+](=O)[O-],CC(C)C([N-]C(=O)c1ccccc1)[N+](=O)[O-],356.5
CC(C)C[C](CN)C(=O)NCC(C)(C)C,CC(C)C[C-](CN)C(=O)NCC(C)(C)C,141.6
CC(C)CC(CN)C(=O)[N]CC(C)(C)C,CC(C)CC(CN)C(=O)[N-]CC(C)(C)C,276.8